## Heats of reaction, computed (gas phase, 298.15 K, from a machine-learned potential, ±0.03 eV)

reaction,heat of reaction (eV)
CC(N)c1nn[nH]n1 + ClCl ⇌ NC(CCl)c1nn[nH]n1 + Cl,-1.238
CC(N)c1nn[nH]n1 + ClCl ⇌ CC(N)(Cl)c1nn[nH]n1 + Cl,-1.471